## Enthalpies of homolysis (computed, isolated molecules, 298.15 K, from a machine-learned potential, ±0.5 kcal/mol)

### NC(O)C(=O)NCCl

bond	radicals formed	enthalpy of homolysis (kcal/mol)
C-Cl	[CH2]NC(=O)C(N)O + [Cl]	77.6
C-N	[NH2] + O=C([CH]O)NCCl	79.6
C-H	N[C](O)C(=O)NCCl + [H]	83.7
C-O	N[CH]C(=O)NCCl + [OH]	85.6
C-C	N[CH]O + O=[C]NCCl	88.6
C-H	NC(O)C(=O)N[CH]Cl + [H]	94.9
C-N	[NH]C(=O)C(N)O + [CH2]Cl	98.5
C-N	NC(O)[C]=O + [NH]CCl	102.4
N-H	[NH]C(O)C(=O)NCCl + [H]	102.8
O-H	NC([O])C(=O)NCCl + [H]	108.9
N-H	NC(O)C(=O)[N]CCl + [H]	113.2

### NC(O)C(=O)NCF

bond	radicals formed	enthalpy of homolysis (kcal/mol)
C-N	[NH2] + O=C([CH]O)NCF	79.6
C-H	N[C](O)C(=O)NCF + [H]	83.8
C-O	N[CH]C(=O)NCF + [OH]	84.6
C-C	N[CH]O + O=[C]NCF	88.0
C-H	NC(O)C(=O)N[CH]F + [H]	98.9
C-N	NC(O)[C]=O + [NH]CF	101.9
N-H	[NH]C(O)C(=O)NCF + [H]	102.7
C-N	[NH]C(=O)C(N)O + [CH2]F	104.7
C-F	[CH2]NC(=O)C(N)O + [F]	108.6
O-H	NC([O])C(=O)NCF + [H]	108.7
N-H	NC(O)C(=O)[N]CF + [H]	113.1

### NC(O)C(=O)NCS

bond	radicals formed	enthalpy of homolysis (kcal/mol)
C-S	[CH2]NC(=O)C(N)O + [SH]	68.6
C-N	[NH2] + O=C([CH]O)NCS	79.8
C-H	N[C](O)C(=O)NCS + [H]	83.8
S-H	NC(O)C(=O)NC[S] + [H]	88.4
C-C	N[CH]O + O=[C]NCS	88.6
C-O	N[CH]C(=O)NCS + [OH]	89.1
C-H	NC(O)C(=O)N[CH]S + [H]	92.1
C-N	[NH]C(=O)C(N)O + [CH2]S	94.4
N-H	[NH]C(O)C(=O)NCS + [H]	102.6
C-N	NC(O)[C]=O + [NH]CS	103.1
O-H	NC([O])C(=O)NCS + [H]	109.0
N-H	NC(O)C(=O)[N]CS + [H]	111.8